# Calculated reaction thermochemistry (gas phase, 298.15 K, from a machine-learned potential, ±0.6 kcal/mol)

reaction	type	reaction enthalpy (kcal/mol)	Gibbs energy of reaction (kcal/mol)
O=Cc1c[nH]c(O)n1 + O → Oc1nc(C(O)O)c[nH]1	hydration of the carbonyl group	-3.1	8.0
O=Cc1c[nH]c(O)n1 + [H][H] → OCc1c[nH]c(O)n1	hydrogenation of the C=O bond	-14.7	-6.5
O=Cc1c[nH]c(O)n1 + CO → COC(O)c1c[nH]c(O)n1	addition of methanol to the carbonyl group	-7.9	4.6
O=Cc1c[nH]c(O)n1 + C → C=O + Cc1c[nH]c(O)n1	exchange of groups with methane	12.2	10.6
O=Cc1c[nH]c(S)n1 + CO → COC(O)c1c[nH]c(S)n1	addition of methanol to the carbonyl group	-8.3	4.1
O=Cc1c[nH]c(S)n1 + C#N → N#CC(O)c1c[nH]c(S)n1	addition of hydrogen cyanide to the carbonyl group	-10.2	0.6
O=Cc1c[nH]c(S)n1 + O[N+](=O)[O-] → O=Cc1nc(S)[nH]c1[N+](=O)[O-] + O	nitration of the aromatic ring with nitric acid	-22.3	-20.6
O=Cc1c[nH]c(S)n1 + ClCl → O=Cc1nc(S)[nH]c1Cl + Cl	chlorination of the aromatic ring	-24.4	-24.0
O=Cc1nc(O)c[nH]1 + C → C=O + Cc1nc(O)c[nH]1	exchange of groups with methane	13.0	10.8
O=Cc1nc(O)c[nH]1 + OO → O=C(O)c1nc(O)c[nH]1 + O	oxidation of the C(=O)-H group with hydrogen peroxide	-85.9	-84.5
O=Cc1nc(O)c[nH]1 + NO → ON=Cc1nc(O)c[nH]1 + O	oxime formation	-13.7	-12.0
O=Cc1nc(O)c[nH]1 + O → Oc1c[nH]c(C(O)O)n1	hydration of the carbonyl group	-2.5	8.4